Deprotonation enthalpies, calculated (gas phase, 298.15 K, ±0.6 kcal/mol)

CC(=O)Oc1cccc(C(=O)OCCO)c1

{"ion_formed": "[CH2-]C(=O)Oc1cccc(C(=O)OCCO)c1", "atom": "C", "deprotonation_enthalpy_kcal_per_mol": 355.9}
{"ion_formed": "CC(=O)Oc1cccc(C(=O)OCC[O-])c1", "atom": "O", "deprotonation_enthalpy_kcal_per_mol": 368.7}

CC(=O)Oc1cccc(C(=O)OCN(C)C)c1

{"ion_formed": "[CH2-]C(=O)Oc1cccc(C(=O)OCN(C)C)c1", "atom": "C", "deprotonation_enthalpy_kcal_per_mol": 358.7}